## Computed reaction enthalpies from bond strengths (gas phase, 298.15 K, bond dissociation enthalpies in kJ/mol, ±2 kJ/mol)

O=C(CBr)NCF + ammonia, N -> NBr + CC(=O)NCF
Broken: Br-C in O=C(CBr)NCF 274.2, N-H in ammonia, N 448.6
Formed: Br-N in NBr 217.8, C-H in CC(=O)NCF 411.8
ΔH = 722.8 - 629.6 = 93.2 kJ/mol

O=C(CCO)NCO + ammonia, N -> hydroxylamine, NO + CCC(=O)NCO
Broken: O-C in O=C(CCO)NCO 401.0, N-H in ammonia, N 448.6
Formed: O-N in hydroxylamine, NO 265.9, C-H in CCC(=O)NCO 425.9
ΔH = 849.6 - 691.8 = 157.8 kJ/mol

O=C(CCl)NCCO + methane, C -> CC(O)CNC(=O)CCl + hydrogen, [H][H]
Broken: C-H in O=C(CCl)NCCO 387.7, C-H in methane, C 438.0
Formed: C-C in CC(O)CNC(=O)CCl 355.5, H-H in hydrogen, [H][H] 435.4
ΔH = 825.7 - 790.9 = 34.8 kJ/mol